## Reaction enthalpies from bond strengths, calculated (gas phase, 298.15 K, bond dissociation enthalpies in kcal/mol, from a machine-learned potential, ±0.5 kcal/mol)

CC(=O)c1coc(S)n1 + hydrogen fluoride, F -> CC(=O)c1coc(F)n1 + hydrogen sulfide, S
Broken: C-S in CC(=O)c1coc(S)n1 94.0, F-H in hydrogen fluoride, F 136.3
Formed: C-F in CC(=O)c1coc(F)n1 131.2, S-H in hydrogen sulfide, S 90.9
ΔH = 230.3 - 222.1 = 8.2 kcal/mol

CC(=O)c1nc(C(C)(C)C)co1 + hydrogen, [H][H] -> CC(C)(C)c1coc(C=O)n1 + methane, C
Broken: C-C in CC(=O)c1nc(C(C)(C)C)co1 89.0, H-H in hydrogen, [H][H] 104.1
Formed: C-H in CC(C)(C)c1coc(C=O)n1 93.1, C-H in methane, C 104.7
ΔH = 193.1 - 197.8 = -4.7 kcal/mol

CC(=O)c1nc(C(N)=O)co1 + chloromethane, CCl -> acetone, CC(C)=O + NC(=O)c1coc(Cl)n1
Broken: C-C in CC(=O)c1nc(C(N)=O)co1 103.0, C-Cl in chloromethane, CCl 83.6
Formed: C-C in acetone, CC(C)=O 84.2, C-Cl in NC(=O)c1coc(Cl)n1 99.6
ΔH = 186.6 - 183.8 = 2.8 kcal/mol

CC(=O)c1nc(C)co1 + bromine, BrBr -> Cc1coc(Br)n1 + CC(=O)Br
Broken: C-C in CC(=O)c1nc(C)co1 103.0, Br-Br in bromine, BrBr 46.0
Formed: C-Br in Cc1coc(Br)n1 84.0, C-Br in CC(=O)Br 69.3
ΔH = 149.0 - 153.3 = -4.3 kcal/mol

CC(=O)c1nc(CO)co1 + hydrogen bromide, Br -> OCBr + CC(=O)c1ncco1
Broken: C-C in CC(=O)c1nc(CO)co1 107.1, Br-H in hydrogen bromide, Br 87.2
Formed: C-Br in OCBr 68.7, C-H in CC(=O)c1ncco1 119.3
ΔH = 194.3 - 188.0 = 6.3 kcal/mol

CC(=O)c1nc(Cc2ccccc2)co1 + hydrogen, [H][H] -> toluene, Cc1ccccc1 + CC(=O)c1ncco1
Broken: C-C in CC(=O)c1nc(Cc2ccccc2)co1 98.7, H-H in hydrogen, [H][H] 104.1
Formed: C-H in toluene, Cc1ccccc1 89.5, C-H in CC(=O)c1ncco1 119.3
ΔH = 202.8 - 208.8 = -6.0 kcal/mol

CC(=O)c1nc(N(C)C)co1 + ammonia, N -> acetamide, CC(N)=O + CN(C)c1cocn1
Broken: C-C in CC(=O)c1nc(N(C)C)co1 103.1, N-H in ammonia, N 107.2
Formed: C-N in acetamide, CC(N)=O 98.0, C-H in CN(C)c1cocn1 118.5
ΔH = 210.3 - 216.5 = -6.2 kcal/mol